Calculated positions (Å), displacements from the relaxed shape (Å), forces (meV/Å, ±9) and work on the way back, half of force times distance (meV), distorted molecules. Atoms in the order of the SMILES, hydrogens last

OCCc1ccc(Cl)o1

atom x y z dx dy dz Fx Fy Fz work
O1 0.195 2.466 0.204 0.056 -0.030 0.055 -2425 3266 -4433 239
C2 -0.791 1.830 -0.708 -0.023 -0.016 0.012 1203 959 1194 14
C3 -0.129 0.576 -1.251 0.039 -0.008 0.083 -1377 -1183 -2187 113
C4 0.168 -0.513 -0.199 0.028 -0.075 0.104 -2103 4864 -4821 463
C5 1.284 -0.884 0.392 0.003 -0.035 0.087 3749 2186 -2012 120
C6 0.925 -1.856 1.272 0.018 -0.017 -0.003 1297 -2853 2836 -32
C7 -0.387 -1.924 1.169 0.051 0.013 -0.006 -5062 -1799 742 143
Cl8 -1.560 -2.934 2.004 0.006 -0.034 0.010 951 661 -561 11
O9 -0.996 -1.075 0.189 -0.060 0.027 -0.044 3095 -2196 2962 188
H10 0.422 1.879 0.827 0.018 0.016 0.004 1164 -3460 3501 10
H11 -0.987 2.617 -1.503 0.012 0.055 0.002 151 -1201 1004 31
H12 -1.707 1.575 -0.132 -0.009 -0.021 0.069 444 318 -514 23
H13 -0.884 0.164 -2.083 -0.022 -0.005 -0.017 1469 396 1852 33
H14 0.737 0.863 -1.854 -0.020 0.020 -0.006 148 -127 497 4
H15 2.314 -0.489 0.122 0.041 0.011 0.043 -1686 -635 495 27
H16 1.590 -2.502 1.895 0.052 -0.107 -0.048 -1016 805 -555 56

Sum of the work: 1444 meV. Energy above the relaxed shape: 1454 meV

N=C(CCCO)OCCC(=O)O

atom x y z dx dy dz Fx Fy Fz work
N1 -1.647 -1.322 -0.838 0.003 -0.004 0.025 140 198 -363 5
C2 -0.847 -1.164 0.144 0.043 0.020 0.001 -2682 -560 -548 64
C3 -1.268 -0.942 1.527 0.013 -0.009 -0.046 186 520 2705 63
C4 -1.828 0.481 1.818 -0.010 0.006 -0.019 850 -1420 626 14
C5 -0.859 1.562 1.553 -0.040 -0.015 0.011 1693 760 -964 45
O6 -0.738 1.706 0.133 -0.035 -0.021 -0.006 1931 568 -586 38
O7 0.450 -1.307 0.037 -0.006 -0.022 0.019 1737 372 -146 11
C8 0.954 -1.426 -1.271 0.004 0.032 0.038 -992 -2017 -1867 70
C9 1.115 -0.106 -1.993 0.000 0.000 -0.001 -464 454 1416 1
C10 2.171 0.693 -1.313 -0.001 -0.023 0.003 643 1550 566 17
O11 2.034 1.726 -0.668 0.037 0.008 -0.004 -339 -923 -433 9
O12 3.407 0.192 -1.489 0.004 -0.011 0.010 -229 -343 -165 -1
H13 -2.635 -1.201 -0.591 -0.016 0.020 -0.013 700 -39 191 7
H14 -0.406 -1.114 2.225 0.007 0.004 0.019 -576 210 -702 8
H15 -2.021 -1.676 1.856 0.025 -0.013 0.015 150 183 -491 3
H16 -2.693 0.634 1.237 0.019 -0.023 0.001 -1134 315 -764 15
H17 -2.116 0.528 2.857 0.000 -0.008 -0.028 -176 -123 396 5
H18 -1.172 2.513 1.985 -0.009 -0.001 -0.006 -99 -14 112 0
H19 0.167 1.337 1.913 0.017 0.007 -0.073 -663 -54 351 19
H20 0.231 1.933 -0.098 0.018 -0.003 -0.019 -2124 -462 574 24
H21 0.224 -2.070 -1.884 -0.037 0.004 -0.004 1100 915 918 20
H22 1.899 -1.953 -1.203 -0.008 0.007 -0.002 79 26 168 0
H23 1.425 -0.265 -2.998 0.003 0.009 0.028 106 -263 -827 13
H24 0.162 0.421 -1.932 -0.010 -0.010 0.039 155 76 -214 5
H25 4.008 0.769 -1.005 -0.005 -0.004 0.011 8 73 45 0

Sum of the work: 455 meV. Energy above the relaxed shape: 457 meV

C=C/C=C(\C(=O)C(F)F)C(F)F

atom x y z dx dy dz Fx Fy Fz work
C1 2.685 1.354 1.764 0.029 0.045 0.118 -3052 -3988 -9819 713
C2 1.448 0.796 1.373 0.000 0.000 0.000 2055 1260 1779 0
C3 1.149 0.302 0.044 0.000 0.000 0.000 563 262 200 0
C4 -0.002 -0.246 -0.399 0.000 0.000 0.000 -73 -20 76 0
C5 -1.179 -0.460 0.483 0.000 0.000 0.000 -29 5 -25 0
O6 -1.105 -0.566 1.684 0.000 0.000 0.000 -2 -16 21 0
C7 -2.572 -0.562 -0.167 0.000 0.000 0.000 4 -8 -7 0
F8 -3.508 -0.236 0.734 0.000 0.000 0.000 -4 3 5 0
F9 -2.655 0.327 -1.196 0.000 0.000 0.000 3 -2 0 0
C10 -0.112 -0.654 -1.844 0.000 0.000 0.000 20 6 -14 0
F11 -0.751 -1.860 -1.918 0.000 0.000 0.000 0 3 7 0
F12 1.114 -0.821 -2.390 0.000 0.000 0.000 10 2 -7 0
H13 2.896 1.684 2.629 0.000 0.000 0.000 1400 2301 6109 0
H14 3.429 1.355 0.891 0.000 0.000 0.000 -714 272 1767 0
H15 0.688 0.736 2.136 0.000 0.000 0.000 -170 -82 -91 0
H16 1.947 0.411 -0.682 0.000 0.000 0.000 -5 -4 -6 0
H17 -2.777 -1.558 -0.555 0.000 0.000 0.000 -2 5 -1 0
H18 -0.664 0.044 -2.469 0.000 0.000 0.000 -5 1 7 0

Sum of the work: 713 meV. Energy above the relaxed shape: 666 meV

FC(F)(F)O[C@H]1C[C@@H]1[C@H]1CO1

atom x y z dx dy dz Fx Fy Fz work
F1 -1.693 -1.735 -0.491 0.000 0.000 0.000 1 -3 2 0
C2 -1.227 -1.361 -1.689 0.000 0.000 0.000 -10 -7 6 0
F3 -2.141 -1.652 -2.596 0.000 0.000 0.000 3 -1 -7 0
F4 -0.144 -2.110 -1.925 0.000 0.000 0.000 -4 4 2 0
O5 -0.969 -0.047 -1.761 0.000 0.000 0.000 20 13 71 0
C6 0.046 0.402 -0.879 0.000 0.000 0.000 169 -90 134 0
C7 -0.018 1.842 -0.522 0.000 0.000 0.000 -103 42 -22 0
C8 -0.347 0.786 0.508 0.000 0.000 0.000 227 323 1089 0
C9 0.586 0.566 1.696 -0.010 0.050 0.069 852 -3893 -5040 275
C10 1.224 -0.793 1.791 0.000 0.000 0.000 -271 1207 260 0
O11 1.957 0.310 1.244 0.000 0.000 0.000 -567 218 666 0
H12 1.012 -0.050 -1.048 0.000 0.000 0.000 10 3 -17 0
H13 -0.842 2.409 -0.925 0.000 0.000 0.000 5 15 -34 0
H14 0.925 2.358 -0.435 0.000 0.000 0.000 9 -13 2 0
H15 -1.397 0.673 0.744 0.000 0.000 0.000 -39 18 -82 0
H16 0.481 1.140 2.506 0.000 0.000 0.000 -249 2131 2974 0
H17 1.551 -1.115 2.770 0.000 0.000 0.000 147 -88 -17 0
H18 0.985 -1.576 1.080 0.000 0.000 0.000 -201 119 15 0

Sum of the work: 275 meV. Energy above the relaxed shape: 265 meV

NC(=O)COCCF

atom x y z dx dy dz Fx Fy Fz work
N1 0.370 0.228 -2.167 0.117 0.022 -0.207 -17689 -12276 34457 4736
C2 -0.893 1.047 -1.593 -0.156 0.030 -0.061 9349 -20956 12187 1415
O3 -0.972 1.837 -2.233 0.115 -0.198 -0.137 -6592 22937 -14818 1635
C4 -1.424 0.511 -0.218 0.023 -0.044 0.048 4652 12311 704 200
O5 -0.776 -0.349 0.407 0.014 0.144 -0.004 3013 -7716 3571 542
C6 0.246 -0.174 1.279 -0.034 -0.132 0.061 3489 5838 -375 456
C7 1.235 -1.264 1.452 0.054 -0.052 -0.023 -1585 -598 -2216 2
F8 1.855 -1.643 0.247 0.058 -0.059 -0.037 -293 618 765 41
H9 0.456 -0.598 -1.419 -0.049 0.019 0.024 1170 2075 -3638 53
H10 0.707 0.418 -2.789 -0.035 -0.032 0.012 14997 8037 -27504 556
H11 -2.157 0.083 -0.506 0.270 -0.098 0.057 -10357 -4631 -3197 1262
H12 -1.642 1.505 0.431 -0.047 0.077 0.058 28 -1909 -1457 116
H13 0.023 0.341 2.325 0.118 -0.012 0.157 -191 -1293 -1980 159
H14 0.920 0.636 0.707 0.074 -0.110 -0.004 -983 -969 1496 -14
H15 0.712 -2.094 1.778 0.099 -0.025 -0.055 -726 -2125 773 31
H16 1.922 -0.971 2.163 -0.041 -0.018 -0.024 1717 654 1233 56

Sum of the work: 11246 meV. Energy above the relaxed shape: 10113 meV

O=[N+]([O-])CC#CCc1ccccc1

atom x y z dx dy dz Fx Fy Fz work
O1 -0.516 -0.093 3.141 -0.006 0.014 -0.050 -183 -1977 2172 68
N2 -0.492 -1.254 3.830 -0.050 -0.035 0.154 -2149 10346 -29497 2399
O3 -0.419 -1.383 4.817 0.080 0.106 -0.047 1988 -3318 32223 854
C4 -0.488 -2.292 2.996 -0.215 0.124 0.234 9268 -3376 -7870 2126
C5 -0.174 -2.000 1.520 0.021 0.048 0.154 -728 2593 -6599 454
C6 -0.194 -1.654 0.237 -0.071 0.081 0.033 638 -1094 4891 -14
C7 0.045 -1.193 -1.319 0.080 0.113 -0.132 -1294 -11740 2458 877
C8 0.175 0.095 -1.553 0.074 -0.100 -0.197 602 11636 3864 940
C9 0.520 0.720 -2.741 0.128 0.025 -0.115 -876 2073 8807 537
C10 0.644 2.039 -2.896 0.132 -0.023 -0.059 -1075 -1173 6958 263
C11 0.457 2.887 -1.864 0.115 -0.061 -0.089 -192 1522 2193 155
C12 0.168 2.568 -0.514 0.114 0.114 -0.004 -1861 -2483 1447 251
C13 -0.074 1.188 -0.202 -0.008 0.106 0.096 1961 -330 -4545 243
H14 0.521 -3.036 3.132 -0.108 -0.128 0.014 -2547 2047 799 -12
H15 -1.167 -2.947 2.871 -0.044 0.108 -0.114 -5779 -4046 784 136
H16 -0.918 -1.677 -1.844 0.007 -0.027 -0.125 2000 851 850 58
H17 0.987 -1.929 -1.654 0.170 -0.130 0.002 -2310 1965 621 323
H18 0.454 0.096 -3.395 -0.074 0.087 0.057 134 -6546 -8519 533
H19 0.758 2.364 -3.750 0.018 -0.073 0.075 1349 3465 -8285 425
H20 0.493 3.928 -2.014 0.057 -0.083 -0.077 225 1137 -655 16
H21 -0.146 3.329 0.324 -0.070 0.195 0.003 1092 -1273 -1994 165
H22 -0.224 0.819 0.803 0.059 0.113 0.110 -259 -279 -101 29

Sum of the work: 10824 meV. Energy above the relaxed shape: 10594 meV